## Conformers of C#CC[C@@H]1O[C@@H]1[Si](C)(C)C, calculated (gas phase, atoms numbered as in the SMILES, hydrogens last, ±0.1 kcal/mol)

conformer: shape | ΔE (kcal/mol)
- 1: C2-C3-C4-O5 149°; O5-C6-Si7-C8 75° | 0.00
- 2: C2-C3-C4-O5 -80°; O5-C6-Si7-C8 106° | 1.52
- 3: C2-C3-C4-O5 -81°; O5-C6-Si7-C8 114° | 1.53